## Calculated conformers (isolated molecules, atoms numbered as in the SMILES, hydrogens last, ±0.1 kcal/mol)

### NS(=O)(=O)c1n[nH]cc1/C=C/[C@@]12CCCC[C@@H]1OCNCCC2

conformer	shape	energy above the lowest (kcal/mol)
1	H24-N1-S2-O3 -6°; N1-S2-C5-N6 129°; C8-C9-C10-C11 160°; C10-C11-C12-C13 94°; C11 on C12 equatorial; C23 on C12 axial; O18 on C17 equatorial; hydrogen bond N1-H···O18 2.05 Å	0.00
2	H24-N1-S2-O3 50°; N1-S2-C5-N6 -8°; C8-C9-C10-C11 -158°; C10-C11-C12-C13 30°	0.72
3	H24-N1-S2-O3 50°; N1-S2-C5-N6 -6°; C8-C9-C10-C11 -34°; C10-C11-C12-C13 -126°	1.72
4	H24-N1-S2-O3 -178°; N1-S2-C5-N6 7°; C8-C9-C10-C11 159°; C10-C11-C12-C13 7°	1.91
5	H24-N1-S2-O3 51°; N1-S2-C5-N6 4°; C8-C9-C10-C11 27°; C10-C11-C12-C13 92°	3.05

### NS(=O)(=O)c1n[nH]cc1/C=C/[C@@]12CCCC[C@H]1OCNCCC2

conformer	shape	energy above the lowest (kcal/mol)
1	H24-N1-S2-O3 52°; N1-S2-C5-N6 16°; C8-C9-C10-C11 20°; C10-C11-C12-C13 27°; C11 on C12 axial; C23 on C12 equatorial; O18 on C17 equatorial	0.00
2	H24-N1-S2-O3 -9°; N1-S2-C5-N6 111°; C8-C9-C10-C11 -134°; C10-C11-C12-C13 9°; C11 on C12 axial; C23 on C12 equatorial; O18 on C17 equatorial; hydrogen bond N1-H···O18 2.10 Å	0.65
3	H24-N1-S2-O3 -121°; N1-S2-C5-N6 71°; C8-C9-C10-C11 17°; C10-C11-C12-C13 25°; C11 on C12 axial; C23 on C12 equatorial; O18 on C17 equatorial	2.30
4	H24-N1-S2-O3 9°; N1-S2-C5-N6 113°; C8-C9-C10-C11 31°; C10-C11-C12-C13 -134°; C11 on C12 axial; C23 on C12 equatorial; O18 on C17 equatorial	2.54

### NS(=O)(=O)c1n[nH]cc1/C=C\[C@@]12CCCC[C@@H]1OCNCCC2

conformer	shape	energy above the lowest (kcal/mol)
1	H24-N1-S2-O3 51°; N1-S2-C5-N6 11°; C8-C9-C10-C11 56°; C10-C11-C12-C13 32°; C11 on C12 axial; C23 on C12 equatorial; O18 on C17 axial	0.00
2	H24-N1-S2-O3 52°; N1-S2-C5-N6 26°; C8-C9-C10-C11 73°; C10-C11-C12-C13 50°; C11 on C12 axial; C23 on C12 equatorial; O18 on C17 axial	0.73
3	H24-N1-S2-O3 -127°; N1-S2-C5-N6 -69°; C8-C9-C10-C11 67°; C10-C11-C12-C13 36°; C11 on C12 axial; C23 on C12 equatorial; O18 on C17 axial	3.44

### NS(=O)(=O)c1nc(C(F)(F)F)co1

conformer	shape	energy above the lowest (kcal/mol)
1	H14-N1-S2-O3 -180°; N1-S2-C5-N6 -2°; N6-C7-C8-F9 57°	0.00
2	H14-N1-S2-O3 2°; N1-S2-C5-N6 103°; N6-C7-C8-F9 61°	1.92
3	H14-N1-S2-O3 -43°; N1-S2-C5-N6 -179°; N6-C7-C8-F9 60°	3.52
4	H14-N1-S2-O3 136°; N1-S2-C5-N6 180°; N6-C7-C8-F9 60°	3.64

### NS(=O)(=O)c1nc(/C=N/c2ccc(/C=N/O)o2)cs1

conformer	shape	energy above the lowest (kcal/mol)
1	H20-N1-S2-O3 49°; N1-S2-C5-N6 47°; N6-C7-C8-N9 -178°; C8-N9-C10-C11 -179°; C12-C13-C14-N15 -180°	0.00
2	H20-N1-S2-O3 49°; N1-S2-C5-N6 49°; N6-C7-C8-N9 -178°; C8-N9-C10-C11 -179°; C12-C13-C14-N15 2°	0.27
3	H20-N1-S2-O3 45°; N1-S2-C5-N6 -34°; N6-C7-C8-N9 4°; C8-N9-C10-C11 -178°; C12-C13-C14-N15 -180°	2.04
4	H20-N1-S2-O3 -131°; N1-S2-C5-N6 179°; N6-C7-C8-N9 180°; C8-N9-C10-C11 179°; C12-C13-C14-N15 179°	2.49

### NS(=O)(=O)c1nc(/C=N/c2ccc(/C=N\O)o2)cs1

conformer	shape	energy above the lowest (kcal/mol)
1	H20-N1-S2-O3 178°; N1-S2-C5-N6 -46°; N6-C7-C8-N9 178°; C8-N9-C10-C11 178°; C12-C13-C14-N15 -1°	0.00
2	H20-N1-S2-O3 48°; N1-S2-C5-N6 -6°; N6-C7-C8-N9 179°; C8-N9-C10-C11 180°; C12-C13-C14-N15 0°	0.55
3	H20-N1-S2-O3 -129°; N1-S2-C5-N6 66°; N6-C7-C8-N9 -180°; C8-N9-C10-C11 180°; C12-C13-C14-N15 -1°	1.08